## Proton affinities (calculated, gas phase, 298.15 K, from a machine-learned potential, ±2 kJ/mol)

### C#CC1CCCC1CO

ion formed: atom, proton affinity (kJ/mol)
C#CC1CCCC1C[OH2+]: O, 833

### C#CC1CCCC1N(C)C

C#CC1CCCC1[NH+](C)C: N, 982